# Electron affinities of radicals (computed, isolated molecules, 298.15 K, machine-learned potential, ±0.6 kcal/mol)

| radical | anion | electron affinity (kcal/mol) |
| --- | --- | --- |
| O=C([CH]C1CCCCC1)C1COC2COC21 | O=C([CH-]C1CCCCC1)C1COC2COC21 | 46.9 |
| O=C(CC1CCCCC1)[C]1COC2COC12 | O=C(CC1CCCCC1)[C-]1COC2COC12 | 53.5 |